## Vibrations of COc1cnc(NC[C@@]23CCCC[C@@H]2CCC3)nc1, C15H23N3O, calculated (isolated molecules, harmonic)

Vibrational wavenumbers, cm⁻¹: 20, 23, 43, 61, 73, 118, 147, 169, 196, 209, 241, 261, 290, 298, 349, 369, 376, 389, 423, 434, 443, 480, 484, 521, 531, 579, 590, 609, 628, 662, 716, 765, 792, 802, 810, 847, 858, 878, 890, 907, 928, 932, 942, 968, 971, 999, 1039, 1042, 1049, 1053, 1062, 1075, 1088, 1108, 1130, 1159, 1160, 1184, 1193, 1199, 1212, 1229, 1240, 1245, 1261, 1283, 1296, 1308, 1310, 1316, 1319, 1332, 1347, 1359, 1363, 1371, 1379, 1386, 1394, 1400, 1405, 1439, 1465, 1485, 1486, 1491, 1493, 1497, 1499, 1506, 1506, 1512, 1517, 1520, 1568, 1610, 1663, 3009, 3013, 3017, 3023, 3027, 3028, 3029, 3041, 3046, 3052, 3055, 3068, 3073, 3077, 3081, 3083, 3091, 3108, 3130, 3160, 3172, 3189, 3648
Zero-point energy: 974 kJ/mol
Entropy at 298.15 K (vibrations below 60 cm^-1 counted as 60): 555.5 J/(mol K)
Rotational constants (GHz): 0.750, 0.205, 0.191